## Isomers (calculated, gas phase, 298.15 K, ±0.2 kcal/mol)

### C8H14O3

isomer: enthalpy above the lowest of these (kcal/mol)
- CC[C@H](O)/C=C\C(=O)COC: 0.0
- CC[C@H](O)/C=C/C(=O)COC: 0.2

### C5H10BrNO

- NC[C@H]1CO[C@H](Br)C1: 0.0
- NC[C@H]1CO[C@@H](Br)C1: 0.3